Conformers (calculated, gas phase, atoms numbered as in the SMILES, hydrogens last, from a machine-learned potential, ±0.1 kcal/mol)

NS(=O)(=O)[C@H](O)[C@H]1CC[C@@H]2CCCCN[C@H]2NC1

{"conformer": "1", "shape": "H19-N1-S2-O3 45°; N1-S2-C5-O6 -53°; S2-C5-O6-H22 -142°; S2-C5-C7-C8 62°; hydrogen bond O6-H···N17 1.92 Å", "relative_energy_kcal_per_mol": 0.00}
{"conformer": "2", "shape": "H19-N1-S2-O3 -120°; N1-S2-C5-O6 68°; S2-C5-O6-H22 54°; S2-C5-C7-C8 164°; hydrogen bond O6-H···O3 2.28 Å", "relative_energy_kcal_per_mol": 2.35}
{"conformer": "3", "shape": "H19-N1-S2-O3 -178°; N1-S2-C5-O6 72°; S2-C5-O6-H22 48°; S2-C5-C7-C8 174°; hydrogen bond O6-H···O4 2.19 Å", "relative_energy_kcal_per_mol": 2.51}
{"conformer": "4", "shape": "H19-N1-S2-O3 4°; N1-S2-C5-O6 -153°; S2-C5-O6-H22 45°; S2-C5-C7-C8 -59°; hydrogen bond O6-H···O3 2.20 Å", "relative_energy_kcal_per_mol": 4.08}

NS(=O)(=O)[C@H](O)[C@@H]1CC[C@H]2CCCCN[C@@H]2NC1

{"conformer": "1", "shape": "H19-N1-S2-O3 172°; N1-S2-C5-O6 -54°; S2-C5-O6-H22 -94°; S2-C5-C7-C8 -168°; hydrogen bond O6-H···N17 1.79 Å", "relative_energy_kcal_per_mol": 0.00}
{"conformer": "2", "shape": "H19-N1-S2-O3 126°; N1-S2-C5-O6 -163°; S2-C5-O6-H22 51°; S2-C5-C7-C8 -156°", "relative_energy_kcal_per_mol": 5.24}
{"conformer": "3", "shape": "H19-N1-S2-O3 173°; N1-S2-C5-O6 -51°; S2-C5-O6-H22 -69°; S2-C5-C7-C8 -54°", "relative_energy_kcal_per_mol": 6.01}
{"conformer": "4", "shape": "H19-N1-S2-O3 126°; N1-S2-C5-O6 -43°; S2-C5-O6-H22 57°; S2-C5-C7-C8 -53°", "relative_energy_kcal_per_mol": 6.09}
{"conformer": "5", "shape": "H19-N1-S2-O3 21°; N1-S2-C5-O6 -161°; S2-C5-O6-H22 51°; S2-C5-C7-C8 75°; hydrogen bond N17-H···O3 2.16 Å", "relative_energy_kcal_per_mol": 6.90}

O=[N+]([O-])c1ccc(C=C=CCC(F)(F)F)cc1

{"conformer": "1", "shape": "O1-N2-C4-C5 2°; C6-C7-C8-C9 178°; C9-C10-C11-C12 -112°; C10-C11-C12-F13 -179°", "relative_energy_kcal_per_mol": 0.00}
{"conformer": "2", "shape": "O1-N2-C4-C5 180°; C6-C7-C8-C9 180°; C9-C10-C11-C12 116°; C10-C11-C12-F13 58°", "relative_energy_kcal_per_mol": 0.50}
{"conformer": "3", "shape": "O1-N2-C4-C5 -178°; C6-C7-C8-C9 -7°; C9-C10-C11-C12 -8°; C10-C11-C12-F13 -177°", "relative_energy_kcal_per_mol": 1.47}

C[C@H]1CCC=C[C@H]1Br

{"conformer": "1", "shape": "differs in other angles", "relative_energy_kcal_per_mol": 0.00}
{"conformer": "2", "shape": "differs in other angles", "relative_energy_kcal_per_mol": 1.95}

C[C@H]1CCC=C[C@@H]1Br

{"conformer": "1", "shape": "differs in other angles", "relative_energy_kcal_per_mol": 0.00}
{"conformer": "2", "shape": "differs in other angles", "relative_energy_kcal_per_mol": 0.15}

N#CCCNC(=O)[C@H](N)F

{"conformer": "1", "shape": "C2-C3-C4-N5 -57°; C3-C4-N5-C6 -71°; C4-N5-C6-O7 -6°; N5-C6-C8-N9 -31°; C6-C8-N9-H17 173°", "relative_energy_kcal_per_mol": 0.00}
{"conformer": "2", "shape": "C2-C3-C4-N5 -62°; C3-C4-N5-C6 -75°; C4-N5-C6-O7 -4°; N5-C6-C8-N9 100°; C6-C8-N9-H17 174°", "relative_energy_kcal_per_mol": 0.10}
{"conformer": "3", "shape": "C2-C3-C4-N5 63°; C3-C4-N5-C6 77°; C4-N5-C6-O7 3°; N5-C6-C8-N9 146°; C6-C8-N9-H17 15°", "relative_energy_kcal_per_mol": 0.36}
{"conformer": "4", "shape": "C2-C3-C4-N5 -178°; C3-C4-N5-C6 -73°; C4-N5-C6-O7 -2°; N5-C6-C8-N9 103°; C6-C8-N9-H17 -59°", "relative_energy_kcal_per_mol": 0.97}
{"conformer": "5", "shape": "C2-C3-C4-N5 178°; C3-C4-N5-C6 73°; C4-N5-C6-O7 0°; N5-C6-C8-N9 -28°; C6-C8-N9-H17 172°", "relative_energy_kcal_per_mol": 1.78}